# Tautomers (computed, gas phase, 298.15 K, ±3 kJ/mol)

tautomer A	tautomer B	ΔH (A to B) (kJ/mol)	ΔG (A to B) (kJ/mol)
CC(CBr)OC(=O)Cc1ccc(Cl)cc1	CC(CBr)OC(O)=Cc1ccc(Cl)cc1	94	92